**Isomers of C14H14N2, computed (isolated molecules, 298.15 K, from a machine-learned potential, ±0.3 kcal/mol)**

| isomer | enthalpy above the lowest of these (kcal/mol) |
| --- | --- |
| CNc1ccc(/C=C/c2ccccc2)cn1 | 0.0 |
| CNc1ccc(/C=C\c2ccccc2)cn1 | 3.1 |